# Enthalpies of isomers (calculated, gas phase, 298.15 K)

## C15H20N2O (±0.3 kcal/mol)

isomer: enthalpy above the lowest of these (kcal/mol)
- O=C(N[C@H]1C[C@@H]2CCCC[C@H]2N1)c1ccccc1: 0.0
- O=C(N[C@H]1C[C@@H]2CCCC[C@@H]2N1)c1ccccc1: 0.9
- O=C(N[C@H]1C[C@H]2CCCC[C@H]2N1)c1ccccc1: 1.3
- O=C(N[C@H]1C[C@H]2CCCC[C@@H]2N1)c1ccccc1: 1.3

## C4H6N2O3S (±0.2 kcal/mol)

- NC(=O)[C@H]1CS[C@@H]1[N+](=O)[O-]: 0.0
- NC(=O)[C@H]1CS[C@H]1[N+](=O)[O-]: 2.8

## C12H14S (±0.2 kcal/mol)

- C=C(/C=C/SC)c1ccc(C)cc1: 0.0
- C=C(/C=C\SC)c1ccc(C)cc1: 1.2

## C7H10O2 (±0.19 kcal/mol)

- C#CCO/C=C/CCO: 0.0
- C#CCO/C=C\CCO: 0.7

## C7H8O3 (±0.5 kcal/mol)

- C=C/C=C(/C(C)=O)C(=O)O: 0.0
- C=C/C=C(\C)C(=O)C(=O)O: 4.7
- C=C(C)C(=C=O)CC(=O)O: 7.0
- C=CCC(=O)/C=C(\O)C=O: 17.8
- C=CCC(=O)CC(=O)C=O: 22.2
- COC(=O)C=C=CC(C)=O: 23.8
- c1coc([C@H]2COCO2)c1: 25.9
- C#C[C@H]1C[C@H](C(=O)O)CO1: 29.0
- C#CCC(=O)CC(=O)OC: 30.3
- C#C/C=C/[C@H](O)OC(C)=O: 32.5
- C#CC(=O)CC(=O)COC: 55.3
- C#CCOC(=O)C[C@H]1CO1: 59.7

## C12H10ClNO (±0.7 kcal/mol)

- CC(=O)Nc1ccc2ccc(Cl)cc2c1: 0.0
- CC(=O)Nc1ccc2cccc(Cl)c2c1: 0.4
- CC(=O)Nc1cccc2ccc(Cl)cc12: 2.1
- OCc1cc(Cl)cc(-c2ccccc2)n1: 19.4
- Cl[C@H]1OCCc2ccc3ccncc3c21: 19.8
- C=C(C)c1cc(-c2ccc(Cl)cc2)on1: 56.6
- C=C(C)c1cc(-c2ccc(Cl)cc2)no1: 56.6
- C=CCc1cc(-c2ccc(Cl)cc2)no1: 62.0
- Clc1ccc(-c2cc(C3CC3)on2)cc1: 66.8
- Clc1ccc(-c2cc(C3CC3)no2)cc1: 66.9

## C10H18FN5O4 (±0.3 kcal/mol)

- CC(C)(C)N[C@H](O[C@@H](F)CCO)n1nnc(C(=O)O)n1: 0.0
- CC(C)(C)N[C@H](O[C@H](F)CCO)n1nnc(C(=O)O)n1: 2.1

## C6H8F3NO3 (±0.6 kcal/mol)

- O=CC[C@H](O)C(=O)NCC(F)(F)F: 0.0
- CNC(=O)[C@H]1OC[C@@H]1OC(F)(F)F: 25.3